**Bonds broken and formed, computed (isolated molecules, 298.15 K, bond dissociation enthalpies in kcal/mol, from a machine-learned potential, ±0.5 kcal/mol)**

C=C(C)c1ccc(C(F)F)o1 + hydrogen ([H][H]) -> propene (C=CC) + 2-difluoromethylfuran (FC(F)c1ccco1): ΔH 1.0 kcal/mol
  broken: C-C in C=C(C)c1ccc(C(F)F)o1 124.6, H-H in hydrogen ([H][H]) 104.1
  formed: C-H in propene (C=CC) 107.6, C-H in 2-difluoromethylfuran (FC(F)c1ccco1) 120.1